**Bond strengths (computed, isolated molecules, 298.15 K, some bonds left out, ±2 kJ/mol)**

CC(=O)OCC(=O)Cc1ccccc1:

{"bond": "C-H", "radicals_formed": "CC(=O)OCC(=O)Cc1cc[c]cc1 + [H] (hydrogen atom)", "bond_dissociation_enthalpy_kj_per_mol": 472}
{"bond": "C-H", "radicals_formed": "CC(=O)OCC(=O)Cc1c[c]ccc1 + [H] (hydrogen atom)", "bond_dissociation_enthalpy_kj_per_mol": 471}
{"bond": "C-H", "radicals_formed": "CC(=O)OCC(=O)Cc1[c]cccc1 + [H] (hydrogen atom)", "bond_dissociation_enthalpy_kj_per_mol": 471}
{"bond": "C-O", "radicals_formed": "C[C]=O (acetyl radical) + [O]CC(=O)Cc1ccccc1", "bond_dissociation_enthalpy_kj_per_mol": 413}
{"bond": "C-H", "radicals_formed": "[CH2]C(=O)OCC(=O)Cc1ccccc1 + [H] (hydrogen atom)", "bond_dissociation_enthalpy_kj_per_mol": 413}
{"bond": "C-C", "radicals_formed": "[CH2]C(=O)COC(C)=O + [c]1ccccc1 (phenyl radical)", "bond_dissociation_enthalpy_kj_per_mol": 407}
{"bond": "C-C", "radicals_formed": "[CH3] (methyl radical) + O=[C]OCC(=O)Cc1ccccc1", "bond_dissociation_enthalpy_kj_per_mol": 402}
{"bond": "C-H", "radicals_formed": "CC(=O)O[CH]C(=O)Cc1ccccc1 + [H] (hydrogen atom)", "bond_dissociation_enthalpy_kj_per_mol": 374}
{"bond": "C-H", "radicals_formed": "CC(=O)OCC(=O)[CH]c1ccccc1 + [H] (hydrogen atom)", "bond_dissociation_enthalpy_kj_per_mol": 354}
{"bond": "C-C", "radicals_formed": "[CH2]OC(C)=O + O=[C]Cc1ccccc1", "bond_dissociation_enthalpy_kj_per_mol": 345}
{"bond": "C-O", "radicals_formed": "CC([O])=O + [CH2]C(=O)Cc1ccccc1", "bond_dissociation_enthalpy_kj_per_mol": 342}
{"bond": "C-C", "radicals_formed": "CC(=O)OC[C]=O + [CH2]c1ccccc1 (benzyl radical)", "bond_dissociation_enthalpy_kj_per_mol": 303}

C=CN(C)CC#N:

{"bond": "C-H", "radicals_formed": "[CH]=CN(C)CC#N + [H] (hydrogen atom)", "bond_dissociation_enthalpy_kj_per_mol": 471}
{"bond": "C-C", "radicals_formed": "[CH2]N(C)C=C + [C]#N", "bond_dissociation_enthalpy_kj_per_mol": 455}
{"bond": "C-H", "radicals_formed": "C=[C]N(C)CC#N + [H] (hydrogen atom)", "bond_dissociation_enthalpy_kj_per_mol": 451}
{"bond": "C-N", "radicals_formed": "[CH]=C (vinyl radical) + C[N]CC#N", "bond_dissociation_enthalpy_kj_per_mol": 406}
{"bond": "C-H", "radicals_formed": "[CH2]N(C=C)CC#N + [H] (hydrogen atom)", "bond_dissociation_enthalpy_kj_per_mol": 390}
{"bond": "C-H", "radicals_formed": "C=CN(C)[CH]C#N + [H] (hydrogen atom)", "bond_dissociation_enthalpy_kj_per_mol": 338}
{"bond": "C-N", "radicals_formed": "C=C[N]CC#N + [CH3] (methyl radical)", "bond_dissociation_enthalpy_kj_per_mol": 297}
{"bond": "C-N", "radicals_formed": "C=C[N]C + [CH2]C#N", "bond_dissociation_enthalpy_kj_per_mol": 255}

COC(=O)COC(=O)C(N)N(C)C:

{"bond": "N-H", "radicals_formed": "COC(=O)COC(=O)C([NH])N(C)C + [H] (hydrogen atom)", "bond_dissociation_enthalpy_kj_per_mol": 437}
{"bond": "C-O", "radicals_formed": "COC(=O)C[O] + CN(C)C(N)[C]=O", "bond_dissociation_enthalpy_kj_per_mol": 427}
{"bond": "C-O", "radicals_formed": "C[O] (methoxy radical) + CN(C)C(N)C(=O)OC[C]=O", "bond_dissociation_enthalpy_kj_per_mol": 422}
{"bond": "C-H", "radicals_formed": "[CH2]OC(=O)COC(=O)C(N)N(C)C + [H] (hydrogen atom)", "bond_dissociation_enthalpy_kj_per_mol": 419}
{"bond": "C-H", "radicals_formed": "COC(=O)[CH]OC(=O)C(N)N(C)C + [H] (hydrogen atom)", "bond_dissociation_enthalpy_kj_per_mol": 399}
{"bond": "C-H", "radicals_formed": "[CH2]N(C)C(N)C(=O)OCC(=O)OC + [H] (hydrogen atom)", "bond_dissociation_enthalpy_kj_per_mol": 393}
{"bond": "C-C", "radicals_formed": "CO[C]=O + [CH2]OC(=O)C(N)N(C)C", "bond_dissociation_enthalpy_kj_per_mol": 385}
{"bond": "C-O", "radicals_formed": "[CH3] (methyl radical) + CN(C)C(N)C(=O)OCC([O])=O", "bond_dissociation_enthalpy_kj_per_mol": 376}
{"bond": "C-C", "radicals_formed": "COC(=O)CO[C]=O + CN(C)[CH]N", "bond_dissociation_enthalpy_kj_per_mol": 365}
{"bond": "C-N", "radicals_formed": "C[N]C(N)C(=O)OCC(=O)OC + [CH3] (methyl radical)", "bond_dissociation_enthalpy_kj_per_mol": 335}
{"bond": "C-H", "radicals_formed": "COC(=O)COC(=O)[C](N)N(C)C + [H] (hydrogen atom)", "bond_dissociation_enthalpy_kj_per_mol": 335}
{"bond": "C-N", "radicals_formed": "COC(=O)COC(=O)[CH]N(C)C + [NH2] (amino radical)", "bond_dissociation_enthalpy_kj_per_mol": 299}
{"bond": "C-N", "radicals_formed": "COC(=O)COC(=O)[CH]N + C[N]C", "bond_dissociation_enthalpy_kj_per_mol": 262}

CC(=O)CCON=O:

{"bond": "C-H", "radicals_formed": "CC(=O)C[CH]ON=O + [H] (hydrogen atom)", "bond_dissociation_enthalpy_kj_per_mol": 406}
{"bond": "C-H", "radicals_formed": "[CH2]C(=O)CCON=O + [H] (hydrogen atom)", "bond_dissociation_enthalpy_kj_per_mol": 405}
{"bond": "C-H", "radicals_formed": "CC(=O)[CH]CON=O + [H] (hydrogen atom)", "bond_dissociation_enthalpy_kj_per_mol": 392}
{"bond": "C-C", "radicals_formed": "[CH3] (methyl radical) + O=[C]CCON=O", "bond_dissociation_enthalpy_kj_per_mol": 358}
{"bond": "C-C", "radicals_formed": "C[C]=O (acetyl radical) + [CH2]CON=O", "bond_dissociation_enthalpy_kj_per_mol": 352}
{"bond": "C-C", "radicals_formed": "[CH2]C(C)=O + [CH2]ON=O", "bond_dissociation_enthalpy_kj_per_mol": 344}
{"bond": "C-O", "radicals_formed": "[CH2]CC(C)=O + [O]N=O", "bond_dissociation_enthalpy_kj_per_mol": 250}
{"bond": "N-O", "radicals_formed": "CC(=O)CC[O] + [N]=O", "bond_dissociation_enthalpy_kj_per_mol": 174}